## Enthalpies of isomers (calculated, isolated molecules, 298.15 K)

### C13H13BrOS (±3 kJ/mol)

isomer	enthalpy above the lowest of these (kJ/mol)
Br[C@@H](CCc1cccs1)Oc1ccccc1	0.0
Br[C@@H](CCOc1ccccc1)c1cccs1	12.3

### C14H16N2O2 (±3 kJ/mol)

isomer	enthalpy above the lowest of these (kJ/mol)
Cc1cc([C@@](O)(CCO)c2ccccc2)cnn1	132.2
CC(=O)Nc1ccccc1CNc1ccoc1C	46.2
O=Cc1cccnc1C(=O)N[C@@H]1CC[C@@H]2C[C@@H]2C1	77.5
O=C(Cc1cccc2c(CCO)[nH]nc12)C1CC1	141.4
CC(C)c1cc(CCC(=O)c2ccncc2)no1	152.9
O[C@@H](c1nc2cnccc2o1)[C@@H]1CC[C@H]2C[C@H]2C1	118.4
CC(C)(C)c1ncc(/C=N/O)c2cc(O)ccc12	147.4
OCCc1cccc(CNc2cccc(O)n2)c1	0.0
C=Cc1ccc([C@@](C)(O)c2noc(C)c2C)nc1	170.6
O=C(C#Cc1cnc2c(c1)CCCC2)NCCO	138.9
c1ccc2c(OC[C@@H]3CCCOC3)ncnc2c1	34.1
c1ccc2nc(CO[C@@H]3CCCOC3)ncc2c1	89.0

### C10H8O3S (±1 kJ/mol)

isomer	enthalpy above the lowest of these (kJ/mol)
C=C/C=C(/C(=O)O)C(=O)c1cccs1	4.2
C=C/C=C(\C(=O)O)C(=O)c1cccs1	0.0

### C6H13NO (±0.8 kJ/mol)

isomer	enthalpy above the lowest of these (kJ/mol)
CC/C(COC)=N/C	0.0
CC/C(COC)=N\C	0.1